## Calculated acidities (gas phase, 298.15 K, machine-learned potential, ±2 kJ/mol)

### CN(C)CC(=O)CF

ion formed,atom,deprotonation enthalpy (kJ/mol)
CN(C)[CH-]C(=O)CF,C,1494.2
CN(C)CC(=O)[CH-]F,C,1508.1

### OCC1CCCCC1O

ion formed,atom,deprotonation enthalpy (kJ/mol)
[O-]C1CCCCC1CO,O,1499.3
[O-]CC1CCCCC1O,O,1501.5

### CCC1CNC(NO)C1

ion formed,atom,deprotonation enthalpy (kJ/mol)
CCC1CNC(N[O-])C1,O,1549.8
CCC1C[N-]C(NO)C1,N,1565.2
CCC1CNC([N-]O)C1,N,1597.5

### O=C=C(CF)CB(O)O

ion formed,atom,deprotonation enthalpy (kJ/mol)
O=C=C(CF)CB([O-])O,O,1466.9

### CC(=O)CC(C)=[N+]=[N-]

ion formed,atom,deprotonation enthalpy (kJ/mol)
CC(=O)[CH-]C(C)=[N+]=[N-],C,1475.3
[CH2-]C(=O)CC(C)=[N+]=[N-],C,1507.6

### C#CC=CC=CCF

ion formed,atom,deprotonation enthalpy (kJ/mol)
[C-]#CC=CC=CCF,C,1533.3